Deprotonation enthalpy by substituent (computed, isolated molecules, 298.15 K, ±0.5 kcal/mol)

substituent: molecule; product; deprotonation enthalpy (kcal/mol)
- carboxy: COCC(N)CC(=O)O; COCC(N)[CH-]C(=O)O; 365.2
- methylsulfonyl: COCC(N)CS(C)(=O)=O; COCC(N)[CH-]S(C)(=O)=O; 364.2
- acetyl: COCC(N)CC(C)=O; COCC(N)[CH-]C(C)=O; 362.9
- methoxycarbonyl: COCC(N)CC(=O)OC; COCC(N)[CH-]C(=O)OC; 366.9
- formyl: COCC(N)CC=O; COCC(N)[CH-]C=O; 359.9